Calculated geometry (gas phase, Å, at the energy minimum)

O/N=C\C(=N/O)c1nnc2nnsc2n1, C5H3N7O2S:

Rotational constants (GHz): 1.181, 0.336, 0.294

18
C5H3N7O2S
C -1.051 0.992 -0.330
O 0.580 0.405 -2.347
S 2.693 -0.767 2.754
C 1.423 -0.721 1.618
N -1.449 1.903 0.482
N 0.233 -2.319 0.289
N -0.462 -1.307 -0.175
O -2.262 2.826 -0.154
C -0.188 -0.053 0.264
N 2.820 -2.497 2.574
C -1.484 0.909 -1.736
C 1.179 -2.030 1.180
H -2.511 1.138 -1.978
N -0.741 0.617 -2.733
H 1.004 0.163 -3.173
N 0.729 0.312 1.154
N 1.996 -2.987 1.751
H -2.509 3.416 0.563

O/N=C\C(=N\O)c1nnc2nnsc2n1, C5H3N7O2S:

Rotational constants (GHz): 1.020, 0.376, 0.343

18
C5H3N7O2S
C 1.873 -1.533 -1.150
O 0.776 1.659 -2.242
N -1.080 -0.002 -0.403
C 1.172 -0.252 -1.211
O 0.823 -2.197 0.699
C 0.209 0.222 -0.178
H 2.585 -1.721 -1.940
N 0.007 1.296 1.842
S -3.540 0.384 0.775
H 1.086 2.083 -3.047
N 1.462 0.459 -2.243
N -3.414 1.191 2.318
H 0.879 -2.972 1.261
N -2.231 1.478 2.650
C -1.848 0.445 0.584
C -1.299 1.082 1.706
N 1.762 -2.476 -0.292
N 0.777 0.854 0.872